Enthalpies of isomers, computed (gas phase, 298.15 K)

C10H10N4O5S (±4 kJ/mol)

isomer: enthalpy above the lowest of these (kJ/mol)
- O=[N+]([O-])c1cnccc1S(=O)(=O)N(CO)c1cc[nH]c1: 0.0
- NCc1ccc([N+](=O)[O-])cc1NS(=O)(=O)c1cnoc1: 53.0
- CS(=O)(=O)c1ccc([N+](=O)[O-])cc1NCc1conn1: 82.4

C17H17N (±1.2 kJ/mol)

- Nc1ccc(/C(=C\c2ccccc2)C2CC2)cc1: 0.0
- Nc1ccc(/C(=C/c2ccccc2)C2CC2)cc1: 2.0

C7H3F3O3 (±2 kJ/mol)

- O=C(C(=O)C(F)(F)F)c1ccco1: 41.1
- O=C1C=CC(=O)C(OC(F)(F)F)=C1: 0.0

C5H7F3O3Si (±2 kJ/mol)

- O=C(C[SiH3])C(=O)COC(F)(F)F: 96.2
- O=C(C[SiH3])OC(=O)CC(F)(F)F: 0.0

C12H21N5 (±1.1 kJ/mol)

- CN(C)[C@H]1CCN[C@H](N(C)c2ccncn2)C1: 14.4
- CN(C)[C@H]1CCN[C@@H](N(C)c2ccncn2)C1: 0.0

C13H14O4 (±1.1 kJ/mol)

- COC(=O)C/C=C/c1cccc(C(=O)OC)c1: 0.0
- COC(=O)C/C=C\c1cccc(C(=O)OC)c1: 5.6

C15H18FN7O (±1.4 kJ/mol)

- N#Cc1cnncc1/N=N/[C@H]1C[C@]2(F)[C@H]3C[C@@H](NO)CN[C@H]3C[C@H]12: 8.0
- N#Cc1cnncc1/N=N/[C@H]1C[C@]2(F)[C@H]1C[C@@H]1NC[C@H](NO)C[C@@H]12: 0.0
- N#Cc1cnncc1/N=N/[C@H]1C[C@@]2(F)[C@H]1C[C@@H]1NC[C@H](NO)C[C@H]12: 146.6

C14H23N3O3S (±1.3 kJ/mol)

- CN(C)[C@H]1C[C@@H]2CC[C@H](Oc3cc[nH]c3S(N)(=O)=O)[C@H]2C1: 58.8
- CN(C)[C@H]1C[C@H]2CC[C@@H](Oc3cc[nH]c3S(N)(=O)=O)[C@@H]2C1: 63.3
- CN(C)[C@H]1C[C@H]2CC[C@@H](Oc3cc[nH]c3S(N)(=O)=O)[C@H]2C1: 0.0
- CN(C)[C@H]1C[C@H]2CC[C@H](Oc3cc[nH]c3S(N)(=O)=O)[C@H]2C1: 23.6